Computed reaction thermochemistry (gas phase, 298.15 K, machine-learned potential, ±0.6 kcal/mol):

{"reaction": "Nc1cncnc1S + ClCl → Nc1cnc(Cl)nc1S + Cl", "reaction_enthalpy_kcal_per_mol": -29.2}
{"reaction": "Nc1cnn(C=NO)n1 + O[N+](=O)[O-] → Nc1nn(C=NO)nc1[N+](=O)[O-] + O", "reaction_enthalpy_kcal_per_mol": -25.9}
{"reaction": "Nc1cnncn1 + ClCl → Nc1ncnnc1Cl + Cl", "reaction_enthalpy_kcal_per_mol": -30.6}